## Electron affinities of radicals (computed, gas phase, 298.15 K, machine-learned potential, ±2 kJ/mol)

| radical | anion | electron affinity (kJ/mol) |
| --- | --- | --- |
| CC#CC1CCC1C[NH] | CC#CC1CCC1C[NH-] | 86.6 |
| COCC=Cc1cccc(C[NH])c1 | COCC=Cc1cccc(C[NH-])c1 | 112.2 |
| CCC1CCN([O])C(=O)C1 | CCC1CCN([O-])C(=O)C1 | 146.2 |
| CCC1[CH]C(=O)N(O)CC1 | CCC1[CH-]C(=O)N(O)CC1 | 180.0 |
| CC(C)(C)[CH]C(=O)OCCc1ccccc1 | CC(C)(C)[CH-]C(=O)OCCc1ccccc1 | 180.1 |
| C[CH]C(=O)N=[N+]=[N-] | C[CH-]C(=O)N=[N+]=[N-] | 202.6 |
| COC(=O)[CH]OC(=O)C(O)S(C)(=O)=O | COC(=O)[CH-]OC(=O)C(O)S(C)(=O)=O | 226.9 |
| COC(=O)COC(=O)[C](O)S(C)(=O)=O | COC(=O)COC(=O)[C-](O)S(C)(=O)=O | 236.1 |
| [CH2]S(=O)(=O)C(O)C(=O)OCC(=O)OC | [CH2-]S(=O)(=O)C(O)C(=O)OCC(=O)OC | 275.5 |
| CC(=O)C[C](C(=O)O)C(F)F | CC(=O)C[C-](C(=O)O)C(F)F | 277.6 |
| [NH]C(=O)CC=CCC(F)(F)F | [NH-]C(=O)CC=CCC(F)(F)F | 306.6 |
| O=C1[CH]C(=O)N(C2CCC2)C(=O)N1 | O=c1[cH-]c(=O)n(C2CCC2)c(=O)[nH]1 | 331.1 |
| CC(=O)CC(C([O])=O)C(F)F | CC(=O)CC(C(=O)[O-])C(F)F | 399.9 |
| O=C1CC(=O)N(C2CCC2)C(=O)[N]1 | O=C1CC(=O)N(C2CCC2)C(=O)[N-]1 | 407.4 |